Enthalpies of isomers (computed, gas phase, 298.15 K, from a machine-learned potential, ±1.2 kJ/mol):

**C12H11N**

| isomer | enthalpy above the lowest of these (kJ/mol) |
| --- | --- |
| N#C/C=C\C=C\Cc1ccccc1 | 0 |
| N#C/C=C/C=C/Cc1ccccc1 | 0 |
| N#C/C=C\C=C/Cc1ccccc1 | 7 |
| N#C/C=C/C=C\Cc1ccccc1 | 8 |

**C15H24N4**

| isomer | enthalpy above the lowest of these (kJ/mol) |
| --- | --- |
| NN[C@@H]1CCCC[C@H]2CCC[C@]21Cc1cnccn1 | 0 |
| NN[C@@H]1CCCC[C@@H]2CCC[C@@]21Cc1cnccn1 | 1 |
| NN[C@@H]1CCCC[C@@H]2CCC[C@]21Cc1cnccn1 | 1 |
| NN[C@@H]1CCCC[C@H]2CCC[C@@]21Cc1cnccn1 | 7 |

**C6H8S**

| isomer | enthalpy above the lowest of these (kJ/mol) |
| --- | --- |
| CSC1C=CC=C1 | 0 |
| C#CCC(=S)CC | 117 |
| C#CCC/C=C\S | 126 |
| CC#C[C@@H]1C[C@H]1S | 138 |